# Computed tautomers (isolated molecules, 298.15 K, ±0.014 eV)

tautomer A: tautomer B, ΔH (A to B) (eV), ΔG (A to B) (eV)
O=C(CCCl)OO: OOC(O)=CCCl, 1.110, 1.089